## Tautomers, computed (gas phase, 298.15 K, machine-learned potential, ±3 kJ/mol)

tautomer A: tautomer B; ΔH (A to B) (kJ/mol); ΔG (A to B) (kJ/mol); B at equilibrium (%)
- O=C(NCC(F)(F)F)c1cccc(Br)c1: OC(=NCC(F)(F)F)c1cccc(Br)c1; 57; 57; <1